Bond lengths and angles of COC(=O)c1cccc(/C=C/CSC)c1, computed (isolated molecules, atoms numbered as in the SMILES, hydrogens last):

bond	length (Å)
C1-O2	1.431
O2-C3	1.342
C3=O4	1.207
C3-C5	1.487
C5:C6	1.392
C6:C7	1.391
C7:C8	1.387
C8:C9	1.401
C9-C10	1.468
C10=C11	1.338
C11-C12	1.489
C12-S13	1.817
S13-C14	1.799
C9:C15	1.394
C15:C5	1.393

angle	value (degrees)
C1-O2-C3	114.2
O2-C3-O4	123.2
O2-C3-C5	112.5
O4-C3-C5	124.3
C3-C5-C6	122.1
C3-C5-C15	117.7
C6-C5-C15	120.2
C5-C6-C7	119.2
C6-C7-C8	120.5
C7-C8-C9	120.8
C8-C9-C10	122.9
C8-C9-C15	118.2
C10-C9-C15	118.9
C9-C10-C11	126.4